Conformers of C#CCCOC=C (calculated, isolated molecules, atoms numbered as in the SMILES, hydrogens last, ±0.004 eV):

conformer: shape, energy above the lowest (eV)
1: C2-C3-C4-O5 -180°; C3-C4-O5-C6 -180°; C4-O5-C6-C7 0°, 0.000
2: C2-C3-C4-O5 67°; C3-C4-O5-C6 -179°; C4-O5-C6-C7 0°, 0.039
3: C2-C3-C4-O5 -180°; C3-C4-O5-C6 81°; C4-O5-C6-C7 0°, 0.045
4: C2-C3-C4-O5 179°; C3-C4-O5-C6 77°; C4-O5-C6-C7 -161°, 0.098
5: C2-C3-C4-O5 179°; C3-C4-O5-C6 178°; C4-O5-C6-C7 173°, 0.100